Electron affinities of radicals (calculated, isolated molecules, 298.15 K, machine-learned potential, ±2 kJ/mol):

radical                            anion                               electron affinity (kJ/mol)
[O]Nc1c[nH]cn1                     [O-]Nc1c[nH]cn1                     57.4
O[N]c1c[nH]cn1                     O[N-]c1c[nH]cn1                     70.7
[CH2]C(=O)NCCc1cccc(CO)c1          [CH2-]C(=O)NCCc1cccc(CO)c1          201.7
[O]NC(=O)Cc1ccc([N+](=O)[O-])cc1   O=C(Cc1ccc([N+](=O)[O-])cc1)N[O-]   218.3
ONC1=C[N]C=N1                      ONc1c[n-]cn1                        233.0
CC(=O)NCCc1cccc(C[O])c1            CC(=O)NCCc1cccc(C[O-])c1            248.9
CC(=O)[N]CCc1cccc(CO)c1            CC(=O)[N-]CCc1cccc(CO)c1            274.9
O=C([CH]c1ccc([N+](=O)[O-])cc1)NO  O=C([CH-]c1ccc([N+](=O)[O-])cc1)NO  285.4
O=C(Cc1ccc([N+](=O)[O-])cc1)[N]O   O=C(Cc1ccc([N+](=O)[O-])cc1)[N-]O   285.9